Torsional energies (computed, isolated molecules, the rest relaxed at each angle, atoms numbered as in the SMILES, hydrogens last, from a machine-learned potential, ±0.4 kJ/mol)

C=C[C@@H]([SiH3])C=O

| C1-C2-C3-Si4 angle (degrees) | torsional energy (kJ/mol) |
| --- | --- |
| 0 | 9.2 |
| 15 | 8.3 |
| 30 | 7.4 |
| 45 | 5.7 |
| 60 | 3.1 |
| 75 | 0.9 |
| 90 | 0.0 |
| 105 | 0.6 |
| 120 | 2.9 |
| 135 | 6.8 |
| 150 | 11.8 |
| 165 | 16.5 |
| 180 | 18.6 |
| 195 | 17.6 |
| 210 | 14.8 |
| 225 | 11.5 |
| 240 | 8.5 |
| 255 | 6.5 |
| 270 | 5.6 |
| 285 | 5.9 |
| 300 | 7.8 |
| 315 | 10.6 |
| 330 | 11.6 |
| 345 | 10.5 |

COc1ccc(-n2ccc(=O)cc2)cc1

| C1-O2-C3-C4 angle (degrees) | torsional energy (kJ/mol) |
| --- | --- |
| 0 | 0.0 |
| 15 | 1.2 |
| 30 | 4.6 |
| 45 | 8.9 |
| 60 | 11.9 |
| 75 | 13.1 |
| 90 | 13.6 |
| 105 | 13.2 |
| 120 | 12.2 |
| 135 | 9.5 |
| 150 | 5.0 |
| 165 | 1.3 |
| 180 | 0.0 |
| 195 | 1.3 |
| 210 | 5.0 |
| 225 | 9.5 |
| 240 | 12.2 |
| 255 | 13.2 |
| 270 | 13.6 |
| 285 | 13.1 |
| 300 | 11.9 |
| 315 | 8.9 |
| 330 | 4.6 |
| 345 | 1.2 |